Vibrations (computed, isolated molecules, harmonic)

CC1OCCCO1, C5H10O2:

Vibrational wavenumbers, cm⁻¹: 170, 206, 268, 323, 350, 462, 482, 565, 638, 836, 885, 895, 910, 960, 997, 1086, 1102, 1134, 1138, 1194, 1208, 1247, 1278, 1319, 1377, 1382, 1394, 1414, 1416, 1450, 1476, 1491, 1497, 1506, 1516, 2937, 2982, 2988, 3053, 3064, 3108, 3118, 3122, 3153, 3153
Zero-point energy: 396 kJ/mol
Entropy at 298.15 K (vibrations below 60 cm^-1 counted as 60): 331.6 J/(mol K)
Rotational constants (GHz): 4.709, 2.529, 1.803

N#CCCN=C=O, C4H4N2O:

Vibrational wavenumbers, cm⁻¹: 36, 78, 166, 222, 366, 380, 570, 595, 654, 818, 844, 983, 1030, 1078, 1241, 1280, 1370, 1398, 1469, 1480, 1520, 2302, 2322, 3069, 3073, 3124, 3132
Zero-point energy: 207 kJ/mol
Entropy at 298.15 K (vibrations below 60 cm^-1 counted as 60): 352.9 J/(mol K)
Rotational constants (GHz): 4.031, 2.092, 1.438

O=C(Oc1ccccc1)c1nnc(S(=O)(=O)Nc2cnsn2)o1, C11H7N5O5S2:

Vibrational wavenumbers, cm⁻¹: 11, 16, 28, 30, 35, 52, 62, 108, 125, 146, 167, 191, 200, 274, 295, 306, 334, 361, 386, 407, 416, 421, 488, 516, 528, 543, 568, 592, 621, 648, 649, 686, 698, 703, 718, 756, 758, 793, 817, 822, 841, 850, 866, 896, 931, 937, 982, 984, 999, 1006, 1021, 1038, 1044, 1046, 1098, 1158, 1174, 1189, 1211, 1233, 1240, 1272, 1322, 1325, 1350, 1392, 1409, 1439, 1471, 1493, 1529, 1531, 1557, 1573, 1643, 1652, 1820, 3191, 3200, 3210, 3217, 3225, 3257, 3572
Zero-point energy: 506 kJ/mol
Entropy at 298.15 K (vibrations below 60 cm^-1 counted as 60): 609.8 J/(mol K)
Rotational constants (GHz): 0.504, 0.091, 0.081

C1CC[C@H]2CCCN[C@H]3CCC[C@]23CC1, C14H25N:

Vibrational wavenumbers, cm⁻¹: 96, 100, 110, 152, 172, 202, 224, 239, 270, 290, 302, 328, 349, 393, 418, 428, 472, 520, 546, 559, 634, 650, 692, 729, 771, 787, 804, 813, 842, 872, 896, 913, 925, 938, 946, 970, 979, 1010, 1024, 1037, 1054, 1059, 1070, 1090, 1107, 1121, 1128, 1142, 1167, 1173, 1187, 1206, 1220, 1236, 1242, 1255, 1262, 1272, 1280, 1287, 1301, 1307, 1320, 1329, 1335, 1340, 1362, 1368, 1373, 1380, 1389, 1392, 1396, 1400, 1406, 1412, 1420, 1479, 1488, 1489, 1494, 1496, 1499, 1504, 1505, 1508, 1515, 1523, 1524, 2938, 2955, 2969, 3020, 3022, 3024, 3026, 3030, 3033, 3034, 3036, 3045, 3045, 3055, 3062, 3064, 3068, 3075, 3079, 3080, 3084, 3086, 3094, 3112, 3548
Zero-point energy: 986 kJ/mol
Entropy at 298.15 K (vibrations below 60 cm^-1 counted as 60): 468.5 J/(mol K)
Rotational constants (GHz): 0.786, 0.603, 0.442

CO[C@](C)(O)C1CCC1, C7H14O2:

Vibrational wavenumbers, cm⁻¹: 81, 111, 117, 179, 193, 223, 266, 331, 347, 357, 408, 462, 542, 559, 664, 739, 791, 844, 909, 933, 941, 964, 975, 1034, 1052, 1074, 1118, 1150, 1178, 1186, 1208, 1226, 1257, 1262, 1264, 1276, 1280, 1295, 1344, 1402, 1438, 1472, 1484, 1491, 1491, 1500, 1514, 1520, 1526, 3027, 3056, 3064, 3068, 3070, 3074, 3098, 3117, 3128, 3140, 3141, 3141, 3145, 3806
Zero-point energy: 539 kJ/mol
Entropy at 298.15 K (vibrations below 60 cm^-1 counted as 60): 404.3 J/(mol K)
Rotational constants (GHz): 2.672, 1.132, 1.110